## Reaction enthalpies from bond strengths, calculated (gas phase, 298.15 K, bond dissociation enthalpies in kJ/mol, from a machine-learned potential, ±2 kJ/mol)

CC1CCC(Br)CC1 + hydrogen peroxide (OO) -> OCC1CCC(Br)CC1 + water (O): ΔH -255.0 kJ/mol
  broken: C-H in CC1CCC(Br)CC1 426.3, O-O in hydrogen peroxide (OO) 209.5
  formed: C-O in OCC1CCC(Br)CC1 394.4, H-O in water (O) 496.4

CC1CCC(CO)CC1 + hydrogen fluoride (F) -> fluoromethane (CF) + hydroxymethylcyclohexane (OCC1CCCCC1): ΔH 68.3 kJ/mol
  broken: C-C in CC1CCC(CO)CC1 373.9, F-H in hydrogen fluoride (F) 570.3
  formed: C-F in fluoromethane (CF) 461.5, C-H in hydroxymethylcyclohexane (OCC1CCCCC1) 414.4